Electron affinities of radicals (calculated, isolated molecules, 298.15 K, ±2 kJ/mol)

radical: anion, electron affinity (kJ/mol)
O=C1[CH]C(C2CC2)CN1Cc1ccccc1: O=C1[CH-]C(C2CC2)CN1Cc1ccccc1, 164
O=C1[CH]C(CO)CN1C1CC1: O=C1[CH-]C(CO)CN1C1CC1, 166
O=C1[CH]C(CO)CN1Cc1ccccc1: O=C1[CH-]C(CO)CN1Cc1ccccc1, 180
O=C1[CH]C(C2CC2)CN1CO: O=C1[CH-]C(C2CC2)CN1CO, 180
O=C1[CH]C(C2CC2)CN1c1ccccc1: O=C1[CH-]C(C2CC2)CN1c1ccccc1, 187
O=C1[CH]C(CO)CN1Cl: O=C1[CH-]C(CO)CN1Cl, 204
O=C1[CH]C(CO)CN1S: O=C1[CH-]C(CO)CN1S, 205
O=C1[CH]C(C2CC2)CN1C(F)(F)F: O=C1[CH-]C(C2CC2)CN1C(F)(F)F, 209
O=C1[CH]C(C2CC2)CN1F: O=C1[CH-]C(C2CC2)CN1F, 211
O=C1CC(CO)CN1[S]: O=C1CC(CO)CN1[S-], 213
[O]CC1CC(=O)N(C2CC2)C1: O=C1CC(C[O-])CN1C1CC1, 224
O=C1[CH]C(CO)CN1C(F)(F)F: O=C1[CH-]C(CO)CN1C(F)(F)F, 225
O=C1[CH]C(CO)CN1F: O=C1[CH-]C(CO)CN1F, 234
[O]CN1CC(C2CC2)CC1=O: O=C1CC(C2CC2)CN1C[O-], 238
[O]CC1CC(=O)N(S)C1: O=C1CC(C[O-])CN1S, 238
O=C1[CH]C(C2CC2)CN1[N+](=O)[O-]: O=C1[CH-]C(C2CC2)CN1[N+](=O)[O-], 241
[O]CC1CC(=O)N(Cc2ccccc2)C1: O=C1CC(C[O-])CN1Cc1ccccc1, 243
[O]CC1CC(=O)N(Cl)C1: O=C1CC(C[O-])CN1Cl, 250
[O]CC1CC(=O)N(F)C1: O=C1CC(C[O-])CN1F, 256
[O]CC1CC(=O)N(C(F)(F)F)C1: O=C1CC(C[O-])CN1C(F)(F)F, 257